Conformers (calculated, gas phase, atoms numbered as in the SMILES, hydrogens last, ±0.1 kcal/mol)

N[C@H]1S[C@]2(C[C@H]3CC[C@H](O)CS3)CN[C@H]2C[C@@H]1C(F)(F)F:

| conformer | shape | relative energy (kcal/mol) |
| --- | --- | --- |
| 1 | H22-N1-C2-S3 -59°; S3-C4-C5-C6 -53°; C4-C5-C6-C7 175°; C8-C9-O10-H33 -82°; C16-C17-C18-F19 43° | 0.00 |
| 2 | H22-N1-C2-S3 -73°; S3-C4-C5-C6 -64°; C4-C5-C6-C7 118°; C8-C9-O10-H33 -53°; C16-C17-C18-F19 163° | 2.10 |
| 3 | H22-N1-C2-S3 47°; S3-C4-C5-C6 -52°; C4-C5-C6-C7 175°; C8-C9-O10-H33 -82°; C16-C17-C18-F19 -71°; N1 on C2 axial; C5 on C4 axial; C13 on C4 equatorial; N14 on C15 equatorial; C18 on C17 axial; C5 on C6 axial; O10 on C9 axial | 3.64 |
| 4 | H22-N1-C2-S3 60°; S3-C4-C5-C6 168°; C4-C5-C6-C7 94°; C8-C9-O10-H33 54°; C16-C17-C18-F19 42° | 4.28 |
| 5 | H22-N1-C2-S3 -58°; S3-C4-C5-C6 -86°; C4-C5-C6-C7 53°; C8-C9-O10-H33 56°; C16-C17-C18-F19 43° | 4.51 |

N[C@H]1S[C@]2(C[C@@H]3CC[C@H](O)CS3)CN[C@H]2C[C@H]1C(F)(F)F:

| conformer | shape | relative energy (kcal/mol) |
| --- | --- | --- |
| 1 | H22-N1-C2-S3 52°; S3-C4-C5-C6 -51°; C4-C5-C6-C7 -56°; C8-C9-O10-H33 -82°; C16-C17-C18-F19 55°; N1 on C2 axial; C5 on C4 axial; C13 on C4 equatorial; N14 on C15 equatorial; C18 on C17 equatorial; C5 on C6 equatorial; O10 on C9 axial | 0.00 |
| 2 | H22-N1-C2-S3 49°; S3-C4-C5-C6 -60°; C4-C5-C6-C7 91°; C8-C9-O10-H33 -79°; C16-C17-C18-F19 55°; N1 on C2 axial; C5 on C4 axial; C13 on C4 equatorial; N14 on C15 equatorial; C18 on C17 equatorial; C5 on C6 equatorial; O10 on C9 axial | 2.69 |
| 3 | H22-N1-C2-S3 -72°; S3-C4-C5-C6 -57°; C4-C5-C6-C7 91°; C8-C9-O10-H33 -79°; C16-C17-C18-F19 -66°; N1 on C2 axial; C5 on C4 axial; C13 on C4 equatorial; N14 on C15 equatorial; C18 on C17 equatorial; C5 on C6 equatorial; O10 on C9 axial | 4.23 |
| 4 | H22-N1-C2-S3 -82°; S3-C4-C5-C6 171°; C4-C5-C6-C7 -148°; C8-C9-O10-H33 -81°; C16-C17-C18-F19 54°; N1 on C2 axial; C5 on C4 axial; C13 on C4 equatorial; N14 on C15 equatorial; C18 on C17 equatorial; C5 on C6 equatorial; O10 on C9 axial | 4.80 |

N[C@H]1S[C@]2(C[C@@H]3CC[C@@H](O)CS3)CN[C@@H]2C[C@@H]1C(F)(F)F:

| conformer | shape | relative energy (kcal/mol) |
| --- | --- | --- |
| 1 | H22-N1-C2-S3 55°; S3-C4-C5-C6 -51°; C4-C5-C6-C7 -61°; C8-C9-O10-H33 82°; C16-C17-C18-F19 -177° | 0.00 |
| 2 | H22-N1-C2-S3 53°; S3-C4-C5-C6 -51°; C4-C5-C6-C7 -57°; C8-C9-O10-H33 -176°; C16-C17-C18-F19 -58° | 0.67 |
| 3 | H22-N1-C2-S3 40°; S3-C4-C5-C6 -65°; C4-C5-C6-C7 -139°; C8-C9-O10-H33 82°; C16-C17-C18-F19 63° | 1.08 |
| 4 | H22-N1-C2-S3 56°; S3-C4-C5-C6 -90°; C4-C5-C6-C7 174°; C8-C9-O10-H33 82°; C16-C17-C18-F19 63° | 1.47 |
| 5 | H22-N1-C2-S3 173°; S3-C4-C5-C6 -50°; C4-C5-C6-C7 -65°; C8-C9-O10-H33 82°; C16-C17-C18-F19 -177° | 2.50 |

N[C@H]1S[C@H]2C[C@H](NC[C@H]3CCOCCS3)C[C@@H]2[C@H]1CO:

| conformer | shape | relative energy (kcal/mol) |
| --- | --- | --- |
| 1 | H21-N1-C2-S3 -53°; C5-C6-N7-C8 -52°; C6-N7-C8-C9 172°; N7-C8-C9-C10 165°; C17-C18-C19-O20 171°; hydrogen bond O20-H···N1 2.18 Å | 0.00 |
| 2 | H21-N1-C2-S3 -49°; C5-C6-N7-C8 178°; C6-N7-C8-C9 175°; N7-C8-C9-C10 166°; C17-C18-C19-O20 -66° | 2.41 |
| 3 | H21-N1-C2-S3 -40°; C5-C6-N7-C8 178°; C6-N7-C8-C9 175°; N7-C8-C9-C10 165°; C17-C18-C19-O20 -174° | 2.57 |
| 4 | H21-N1-C2-S3 178°; C5-C6-N7-C8 80°; C6-N7-C8-C9 -163°; N7-C8-C9-C10 -68°; C17-C18-C19-O20 174° | 4.08 |
| 5 | H21-N1-C2-S3 64°; C5-C6-N7-C8 -69°; C6-N7-C8-C9 91°; N7-C8-C9-C10 57°; C17-C18-C19-O20 171°; hydrogen bond O20-H···N1 2.18 Å | 4.22 |

N[C@H]1S[C@H]2C[C@H](NC[C@@H]3CCOCCS3)C[C@@H]2[C@@H]1CO:

| conformer | shape | relative energy (kcal/mol) |
| --- | --- | --- |
| 1 | H21-N1-C2-S3 -57°; C5-C6-N7-C8 77°; C6-N7-C8-C9 168°; N7-C8-C9-C10 174°; C17-C18-C19-O20 169° | 0.00 |
| 2 | H21-N1-C2-S3 -54°; C5-C6-N7-C8 77°; C6-N7-C8-C9 64°; N7-C8-C9-C10 -176°; C17-C18-C19-O20 -59° | 0.19 |
| 3 | H21-N1-C2-S3 -50°; C5-C6-N7-C8 80°; C6-N7-C8-C9 -175°; N7-C8-C9-C10 -57°; C17-C18-C19-O20 176° | 0.43 |
| 4 | H21-N1-C2-S3 65°; C5-C6-N7-C8 81°; C6-N7-C8-C9 179°; N7-C8-C9-C10 55°; C17-C18-C19-O20 -60° | 0.50 |
| 5 | H21-N1-C2-S3 39°; C5-C6-N7-C8 79°; C6-N7-C8-C9 71°; N7-C8-C9-C10 -177°; C17-C18-C19-O20 177° | 0.50 |

N[C@H]1S[C@@H]2C[C@H](O)CCC[C@H]2[C@@H]1S:

| conformer | shape | relative energy (kcal/mol) |
| --- | --- | --- |
| 1 | H14-N1-C2-S3 -46°; C5-C6-O7-H21 51°; C11-C12-S13-H30 -166° | 0.00 |
| 2 | H14-N1-C2-S3 73°; C5-C6-O7-H21 178°; C11-C12-S13-H30 -166° | 0.03 |
| 3 | H14-N1-C2-S3 74°; C5-C6-O7-H21 -61°; C11-C12-S13-H30 -167° | 0.24 |
| 4 | H14-N1-C2-S3 -46°; C5-C6-O7-H21 -62°; C11-C12-S13-H30 -168° | 1.18 |
| 5 | H14-N1-C2-S3 180°; C5-C6-O7-H21 51°; C11-C12-S13-H30 -61° | 2.41 |